Conformers (calculated, isolated molecules, atoms numbered as in the SMILES, hydrogens last, ±0.1 kcal/mol)

OCCc1conn1:

conformer: shape | energy above the lowest (kcal/mol)
- 1: H9-O1-C2-C3 56°; O1-C2-C3-C4 -71°; C2-C3-C4-C5 -132°; hydrogen bond O1-H···N8 2.17 Å | 0.00
- 2: H9-O1-C2-C3 -72°; O1-C2-C3-C4 64°; C2-C3-C4-C5 -109° | 0.61
- 3: H9-O1-C2-C3 -173°; O1-C2-C3-C4 65°; C2-C3-C4-C5 -73° | 0.66
- 4: H9-O1-C2-C3 69°; O1-C2-C3-C4 60°; C2-C3-C4-C5 -22° | 0.84
- 5: H9-O1-C2-C3 176°; O1-C2-C3-C4 -179°; C2-C3-C4-C5 -115° | 1.32

OCCc1csc(S)n1:

- 1: H10-O1-C2-C3 50°; O1-C2-C3-C4 -70°; C2-C3-C4-C5 -131°; S6-C7-S8-H16 -177°; hydrogen bond O1-H···N9 2.05 Å | 0.00
- 2: H10-O1-C2-C3 52°; O1-C2-C3-C4 -71°; C2-C3-C4-C5 -134°; S6-C7-S8-H16 1°; hydrogen bond O1-H···N9 2.06 Å | 0.24